**Geometry and vibrations (computed, gas phase, Å, at the energy minimum)**

**O=C[C@H](/C=C\Br)C(=O)O, C5H5BrO3**

Harmonic vibrations (cm^-1): 34, 73, 95, 154, 201, 266, 294, 427, 475, 485, 576, 624, 694, 719, 741, 780, 830, 942, 1008, 1071, 1096, 1195, 1227, 1247, 1270, 1346, 1406, 1438, 1667, 1753, 1840, 3008, 3012, 3193, 3239, 3559
Zero-point energy: 251 kJ/mol
Entropy at 298.15 K (vibrations below 60 cm^-1 counted as 60): 406.9 J/(mol K)
Rotational constants (GHz): 2.205, 0.573, 0.487

14
O=C[C@H](/C=C\Br)C(=O)O
H -2.5073 -0.5636 -0.4658
C -0.2339 0.0915 -0.2085
H 0.8086 1.2864 1.3308
O -1.4259 -1.9984 -0.2501
C 0.9747 0.6332 0.4848
C 2.2277 0.3639 0.1351
Br 2.6674 -0.7182 -1.3459
C -1.4851 0.9215 0.1086
H -0.0987 0.1746 -1.2944
C -0.4114 -1.4018 0.0311
H 3.0912 0.7474 0.6527
O -1.4092 2.0162 0.5892
O -2.6498 0.3723 -0.2329
H 0.4517 -1.9248 0.4655

**O=C[C@H](/C=C/Br)c1ccc(C(F)(F)F)cc1, C11H8BrF3O**

Harmonic vibrations (cm^-1): 6, 26, 40, 54, 74, 96, 127, 155, 184, 224, 234, 273, 312, 345, 400, 411, 427, 469, 541, 584, 611, 623, 644, 694, 748, 759, 782, 806, 814, 856, 860, 945, 963, 979, 995, 1015, 1039, 1080, 1093, 1130, 1182, 1205, 1210, 1215, 1225, 1284, 1302, 1322, 1340, 1356, 1359, 1415, 1450, 1559, 1629, 1668, 1671, 1781, 2938, 2997, 3181, 3185, 3190, 3213, 3214, 3219
Zero-point energy: 435 kJ/mol
Entropy at 298.15 K (vibrations below 60 cm^-1 counted as 60): 532.3 J/(mol K)
Rotational constants (GHz): 0.611, 0.165, 0.142

24
O=C[C@H](/C=C/Br)c1ccc(C(F)(F)F)cc1
F -3.9648 -1.3981 1.0631
C 2.9299 -0.7084 -0.0830
H -1.5762 -1.6590 1.6969
H 0.0587 0.8058 -2.2617
O 3.7792 -0.7053 0.7702
C -0.2963 0.2625 -1.3962
H 0.3248 2.1921 1.0185
C 2.3175 1.6427 0.4940
H 0.7712 -0.8990 1.5994
H 3.3643 1.8825 0.6254
F -3.5857 -2.5854 -0.6895
C 0.1042 -0.6984 0.7708
C -2.0762 -0.8461 -0.2259
H -2.2960 0.0632 -2.1552
C -1.2154 -1.1227 0.8317
C 0.5758 -0.0029 -0.3440
F -4.3141 -0.5724 -0.8970
Br 1.8148 3.8677 2.1527
C 2.0106 0.4645 -0.3884
H 2.7597 -1.5965 -0.7170
C 1.3853 2.3775 1.0878
H 2.2392 0.7361 -1.4272
C -1.6210 -0.1536 -1.3405
C -3.4898 -1.3467 -0.1850

**O=C[C@H](/C=C/Br)c1ccco1, C8H7BrO2**

Harmonic vibrations (cm^-1): 33, 57, 66, 77, 129, 181, 245, 248, 287, 379, 464, 610, 639, 695, 712, 756, 782, 813, 831, 885, 899, 911, 956, 980, 1003, 1036, 1080, 1111, 1160, 1207, 1230, 1266, 1285, 1315, 1342, 1412, 1433, 1542, 1634, 1673, 1782, 2945, 3002, 3193, 3217, 3254, 3268, 3294
Zero-point energy: 343 kJ/mol
Entropy at 298.15 K (vibrations below 60 cm^-1 counted as 60): 446.7 J/(mol K)
Rotational constants (GHz): 1.115, 0.416, 0.331

18
O=C[C@H](/C=C/Br)c1ccco1
H -0.6417 -1.8693 -0.5774
O 2.3759 -2.0486 -0.1787
H 1.0509 -1.3390 -2.4423
C -0.3801 -0.0967 0.4946
C 1.2711 -1.8932 0.2723
C -0.8476 1.5286 1.9530
C 0.4502 0.6456 -2.1512
H -3.0176 1.4028 1.4394
H 1.2573 0.7867 1.6167
O -1.7249 0.1202 0.4593
Br 0.9897 1.2587 -3.8456
C -1.9873 1.1133 1.3513
H 0.0216 1.4175 -1.5312
C 0.5970 -0.6182 -1.7757
C 0.1580 -1.1312 -0.4310
H 0.9859 -2.3104 1.2537
C 0.2057 0.7360 1.3928
H -0.7640 2.2970 2.7001

**O=C[C@H](/C=C/C(=O)O)CO, C6H8O4**

Harmonic vibrations (cm^-1): 32, 63, 85, 129, 140, 167, 224, 283, 332, 368, 434, 503, 561, 580, 608, 699, 728, 849, 888, 910, 933, 1012, 1040, 1092, 1120, 1133, 1195, 1219, 1231, 1322, 1332, 1345, 1394, 1397, 1418, 1437, 1508, 1691, 1768, 1804, 2952, 3025, 3041, 3111, 3168, 3201, 3782, 3817
Zero-point energy: 365 kJ/mol
Entropy at 298.15 K (vibrations below 60 cm^-1 counted as 60): 428.9 J/(mol K)
Rotational constants (GHz): 3.049, 0.535, 0.505

18
O=C[C@H](/C=C/C(=O)O)CO
C 0.1908 -0.3480 0.3419
C -0.4720 -1.3124 0.9849
H -1.5591 0.5837 -0.4251
H -1.5515 -1.3684 0.9742
H -0.3583 2.5958 -2.3381
H 1.0923 0.9261 -1.9044
H -0.1953 -0.1957 -2.3542
C 0.1882 -2.3885 1.7478
C 0.0100 0.7674 -1.8911
O -0.6603 1.7412 -2.6574
O 0.3161 3.0093 -0.2919
O -0.4066 -3.2743 2.3078
C -0.4760 0.7402 -0.4436
O 1.5340 -2.2922 1.7618
H 1.2745 -0.3396 0.3772
H 1.8483 -3.0457 2.2760
H -0.5545 2.1334 1.2918
C -0.2205 2.0679 0.2425

**O=C[C@H](/C=C/C(=O)O)c1ccc(F)cc1, C11H9FO3**

Harmonic vibrations (cm^-1): 32, 32, 48, 58, 93, 128, 146, 191, 208, 256, 304, 360, 417, 423, 453, 462, 535, 576, 591, 638, 654, 683, 736, 742, 784, 834, 843, 853, 882, 919, 958, 980, 984, 1006, 1021, 1036, 1082, 1115, 1159, 1180, 1206, 1257, 1271, 1288, 1306, 1322, 1327, 1350, 1395, 1416, 1451, 1553, 1643, 1660, 1711, 1779, 1805, 2940, 3000, 3180, 3181, 3184, 3207, 3218, 3219, 3776
Zero-point energy: 467 kJ/mol
Entropy at 298.15 K (vibrations below 60 cm^-1 counted as 60): 497.3 J/(mol K)
Rotational constants (GHz): 0.822, 0.341, 0.271

24
O=C[C@H](/C=C/C(=O)O)c1ccc(F)cc1
O -4.0100 1.1432 -1.0587
H -1.4246 -0.8022 -0.3674
H 0.7253 1.6895 -1.4317
F 2.8251 -3.3087 1.2496
H -1.7277 2.2109 -0.8247
H 2.9965 -2.3691 -1.1444
H 1.7488 2.7072 0.5841
C 2.3920 -1.7784 -0.4729
H 1.8847 -0.2778 -1.9121
H 1.3615 -1.8168 2.7580
C 1.4622 -1.4645 1.7425
C 0.9878 0.1400 -0.0093
C 0.8441 -0.2993 1.3081
C -1.8839 0.1539 -0.5726
C 1.7668 -0.6077 -0.8885
C -1.1901 1.2905 -0.6309
C 0.2954 1.4024 -0.4632
O -3.8758 -1.0588 -0.6575
H -4.8225 -0.9614 -0.8180
C 0.6629 2.5381 0.4785
C 2.2251 -2.1823 0.8382
H 0.2357 0.2698 1.9993
C -3.3449 0.1756 -0.7912
O -0.1343 3.2062 1.0852

**O=C[C@H](/C=C/C(=O)O)c1ccccc1, C11H10O3**

Harmonic vibrations (cm^-1): 34, 34, 58, 64, 94, 137, 160, 215, 241, 268, 343, 410, 424, 463, 543, 586, 613, 626, 656, 686, 713, 767, 775, 790, 863, 883, 916, 936, 982, 991, 1005, 1010, 1018, 1023, 1051, 1080, 1105, 1159, 1175, 1203, 1206, 1258, 1289, 1307, 1325, 1341, 1368, 1395, 1416, 1488, 1534, 1633, 1653, 1710, 1778, 1805, 2939, 3000, 3172, 3176, 3178, 3190, 3200, 3207, 3210, 3774
Zero-point energy: 488 kJ/mol
Entropy at 298.15 K (vibrations below 60 cm^-1 counted as 60): 480.5 J/(mol K)
Rotational constants (GHz): 0.918, 0.445, 0.346

24
O=C[C@H](/C=C/C(=O)O)c1ccccc1
H 3.0924 -2.4807 -0.1950
C -1.0381 1.1222 -1.0466
H 2.4257 -2.8194 2.1640
C 1.8847 -0.7266 -0.4460
C 1.1347 -1.1035 2.2016
H 0.9916 1.4273 -1.5544
H 1.6402 2.8114 0.3999
H -1.3313 -0.8895 -0.4381
H -1.5264 1.9757 -1.5019
O -0.3002 3.3387 0.4600
C 2.0267 -1.9873 1.6019
H 2.1739 -0.5833 -1.4790
C 0.6168 -0.0374 1.4766
C 2.4016 -1.7969 0.2773
H 0.8396 -1.2461 3.2313
C 0.5904 2.5964 0.1337
H -0.0878 0.6407 1.9420
O -3.7334 0.8202 -1.9402
C -3.1377 -0.0589 -1.3718
C -1.7393 -0.0018 -0.8993
H -4.6032 -1.2092 -1.4295
C 0.9858 0.1577 0.1444
C 0.3944 1.3038 -0.6415
O -3.7009 -1.2537 -1.0893